Geometry and vibrations (computed, gas phase, Å, at the energy minimum)

CO/C(CC1CC1)=N\COC(C)=O, C9H15NO3

28
C9H15NO3
C 1.3408 -1.3198 -2.5559
H -3.4948 -2.0235 1.5215
N -0.5225 0.0596 -0.7459
C -0.9088 0.8355 1.5116
H 1.7425 0.3112 1.9280
H 3.2589 -1.5724 -3.4287
H 1.9355 -1.3427 -4.6017
O 0.1612 -0.7277 -2.8291
H -3.2215 -0.3747 2.1109
C 0.2303 1.7850 1.2794
C 2.3393 -1.0386 -3.6386
H 1.3174 3.3492 2.4275
H 2.4113 1.6569 0.9057
H -2.0095 -1.6454 2.4102
C 1.6236 1.3200 1.5605
H -0.6910 0.2201 2.3887
H -0.8471 -1.8922 -1.4588
C 0.9699 2.3287 2.4690
H -1.8268 1.3831 1.7453
C -0.8254 -0.8603 -1.8047
H 0.1094 2.4430 0.4321
O 1.5457 -1.9859 -1.5748
H -1.7660 -0.6084 -2.2898
O -2.1496 -1.0044 0.4352
C -2.7430 -1.2628 1.7019
C -1.1686 -0.0617 0.3337
H 2.5292 0.0318 -3.6829
H 0.6597 1.9965 3.4495

Harmonic vibrations (cm^-1): 19, 36, 50, 56, 82, 88, 102, 127, 180, 205, 217, 287, 307, 324, 372, 401, 478, 523, 592, 612, 619, 682, 775, 816, 844, 860, 866, 913, 965, 1004, 1016, 1052, 1071, 1073, 1080, 1085, 1107, 1130, 1141, 1156, 1178, 1184, 1198, 1232, 1252, 1272, 1283, 1315, 1366, 1403, 1430, 1440, 1468, 1478, 1481, 1486, 1488, 1489, 1513, 1514, 1522, 1753, 1804, 3022, 3044, 3062, 3067, 3069, 3120, 3126, 3141, 3142, 3149, 3160, 3181, 3190, 3228, 3243
Zero-point energy: 148.4 kcal/mol
Entropy at 298.15 K (vibrations below 60 cm^-1 counted as 60): 515.4 J/(mol K)
Rotational constants (GHz): 0.970, 0.489, 0.362

N#C[C@H](N)C(=O)NCC(F)(F)F, C5H6F3N3O

18
C5H6F3N3O
C -0.0541 -0.0467 -3.0982
H 0.6991 -0.8283 0.5161
H -1.9266 0.3293 1.3156
F -1.1067 0.8715 3.7340
C -0.4664 0.2884 -0.7000
C -0.3329 0.7438 2.6551
N -0.5079 -0.2298 -4.1455
N -0.1688 -0.3184 0.4718
C 0.6028 0.0830 -1.7867
F -0.0824 1.9615 2.1785
H 1.1063 -1.8961 -1.7607
H 2.3771 -0.9070 -1.9896
C -0.9990 -0.1436 1.6288
F 0.8372 0.2236 3.0542
N 1.5115 -1.0124 -1.4797
O -1.4481 0.9660 -0.9073
H 1.1757 1.0116 -1.7940
H -1.2167 -1.0963 2.1075

Harmonic vibrations (cm^-1): 29, 48, 53, 60, 140, 206, 236, 254, 261, 291, 370, 391, 456, 497, 536, 538, 581, 603, 648, 681, 785, 849, 861, 884, 982, 1022, 1117, 1151, 1199, 1208, 1214, 1244, 1303, 1310, 1339, 1399, 1434, 1479, 1567, 1673, 1780, 2293, 3076, 3087, 3153, 3515, 3601, 3603
Zero-point energy: 78.6 kcal/mol
Entropy at 298.15 K (vibrations below 60 cm^-1 counted as 60): 458.3 J/(mol K)
Rotational constants (GHz): 2.321, 0.428, 0.395